Computed positions (Å), relaxed positions (Å), forces (eV/Å, ±0.009) and work on the way back, half of force times distance (eV), distorted molecules. Atoms in the order of the SMILES, hydrogens last

COC(=O)C(=O)C(=O)P(C)C

atom x y z x0 y0 z0 Fx Fy Fz work
C1 3.174 -2.438 -1.306 3.186 -2.414 -1.171 -0.638 -0.520 9.683 0.644
O2 2.292 -1.391 -1.381 2.314 -1.292 -1.403 -0.661 2.452 -3.723 0.155
C3 1.675 -0.815 -0.458 1.664 -0.877 -0.327 -2.894 -2.702 9.136 0.698
O4 1.739 -1.219 0.845 1.745 -1.335 0.781 0.163 2.168 -6.200 0.073
C5 0.614 0.332 -0.609 0.783 0.335 -0.604 7.706 1.212 -1.102 0.650
O6 1.260 1.379 -0.790 1.238 1.420 -0.865 -1.964 -0.272 0.074 0.013
C7 -0.754 0.173 -0.400 -0.722 0.083 -0.470 -3.557 -6.927 -0.889 0.286
O8 -1.050 -1.156 -0.606 -1.119 -1.051 -0.640 0.226 5.993 0.950 0.291
P9 -1.782 1.625 -0.104 -1.807 1.556 -0.231 -0.973 -1.219 -2.449 0.210
C10 -0.847 2.256 1.211 -1.017 2.254 1.277 -7.295 -2.322 6.627 0.841
C11 -3.311 0.809 0.496 -3.236 0.659 0.479 -0.012 -0.641 2.288 0.028
H12 4.041 -2.140 -0.524 3.964 -2.136 -0.467 -1.821 -0.760 -1.709 0.020
H13 3.578 -2.572 -2.178 3.606 -2.655 -2.139 1.734 -1.250 -4.915 -0.020
H14 2.542 -3.246 -0.744 2.616 -3.249 -0.774 1.697 0.690 -1.546 0.085
H15 -0.123 2.818 0.946 -0.078 2.730 1.007 5.569 3.189 -1.437 -0.059
H16 -0.921 1.666 2.214 -0.845 1.503 2.046 1.608 0.112 -1.964 0.217
H17 -1.586 2.970 1.708 -1.684 3.017 1.675 0.489 0.120 -1.125 -0.003
H18 -3.644 0.003 -0.216 -3.678 0.033 -0.293 -0.180 1.517 0.230 0.017
H19 -4.068 1.588 0.954 -3.978 1.389 0.799 1.245 -1.763 -1.444 0.343
H20 -2.975 0.131 1.345 -2.951 0.032 1.321 -0.443 0.924 -0.487 -0.045

Sum of the work: 4.445 eV. Energy above the relaxed shape: 4.641 eV

CS(=O)(=O)[C@H]1C(=O)N[C@H]1CCO

atom x y z x0 y0 z0 Fx Fy Fz work
C1 -2.486 0.176 -2.334 -2.666 0.286 -2.153 -3.379 3.210 4.697 0.906
S2 -1.056 0.735 -1.453 -1.075 0.729 -1.540 4.905 0.660 -6.872 0.250
O3 -0.868 2.209 -1.588 -0.967 2.158 -1.478 -0.980 -2.695 0.928 0.168
O4 0.078 -0.065 -2.271 -0.091 -0.029 -2.256 -3.716 2.227 3.689 0.382
C5 -1.200 0.231 0.148 -1.163 0.120 0.125 0.985 -2.940 1.990 0.159
C6 -1.267 -1.517 0.239 -1.163 -1.424 0.237 7.502 8.845 3.243 0.798
O7 -1.855 -2.326 -0.265 -1.884 -2.295 -0.173 -3.441 -5.051 -2.054 -0.123
N8 -0.022 -1.253 0.974 -0.029 -1.392 0.978 -0.602 -14.458 0.974 1.009
C9 0.239 0.005 0.981 0.158 0.062 0.947 -8.358 5.462 3.500 0.435
C10 1.366 0.502 0.520 1.465 0.542 0.345 8.226 4.899 -10.814 1.451
C11 2.581 0.398 1.285 2.600 0.388 1.332 2.226 5.831 2.718 0.056
O12 2.638 -0.806 1.694 2.662 -0.984 1.720 -1.921 -7.991 0.923 0.700
H13 -2.804 -0.819 -2.130 -2.795 -0.785 -2.012 0.542 -1.011 -0.491 -0.044
H14 -2.606 0.660 -3.277 -2.659 0.545 -3.210 0.400 -0.122 -0.651 -0.025
H15 -3.347 0.775 -1.570 -3.424 0.856 -1.625 1.858 -1.329 -2.242 -0.064
H16 -1.908 0.542 0.895 -1.994 0.620 0.617 -0.648 1.050 -0.570 0.148
H17 0.760 -2.198 1.403 0.597 -2.111 1.304 -3.031 4.033 -1.670 0.505
H18 -0.013 0.564 2.003 0.019 0.511 1.933 0.519 -0.930 -1.263 0.077
H19 1.739 -0.031 -0.690 1.676 -0.014 -0.567 -1.496 0.969 3.510 0.271
H20 1.336 1.579 0.048 1.372 1.597 0.076 -0.480 -1.687 1.381 -0.004
H21 2.529 1.063 2.222 2.422 1.018 2.209 -0.304 0.004 -0.968 0.022
H22 3.589 0.623 0.917 3.538 0.699 0.869 -0.641 1.033 -1.372 0.089
H23 3.273 -1.092 2.289 3.400 -1.097 2.321 1.835 -0.007 1.415 0.139

Sum of the work: 7.305 eV. Energy above the relaxed shape: 7.902 eV

C#C/C(Cc1ccc(N)cc1)=N\C

atom x y z x0 y0 z0 Fx Fy Fz work
C1 -1.169 1.741 -2.506 -1.127 1.741 -2.510 3.028 -0.004 2.297 0.059
C2 -0.189 1.733 -1.770 -0.180 1.720 -1.762 -0.813 -0.048 -0.403 -0.005
C3 0.908 1.698 -0.790 0.910 1.698 -0.811 0.926 0.000 -2.106 0.023
C4 0.506 1.573 0.624 0.508 1.594 0.638 0.415 2.694 0.884 0.035
C5 -0.091 0.296 0.940 -0.099 0.248 0.942 -0.631 -3.377 0.486 0.084
C6 -1.455 0.105 1.150 -1.464 0.092 1.164 -0.833 -0.060 0.422 0.007
C7 -2.036 -1.159 1.440 -2.015 -1.158 1.416 4.220 0.712 -1.080 0.058
C8 -1.188 -2.285 1.437 -1.204 -2.292 1.451 -1.976 1.060 0.663 0.017
N9 -1.727 -3.533 1.632 -1.758 -3.562 1.647 -2.720 -0.578 0.756 0.056
C10 0.151 -2.107 1.244 0.166 -2.144 1.224 1.883 -2.800 -0.095 0.067
C11 0.698 -0.914 0.984 0.705 -0.892 0.974 0.491 3.543 -0.477 0.043
N12 2.160 1.726 -1.124 2.147 1.732 -1.121 -1.027 0.062 0.630 0.008
C13 2.558 1.799 -2.510 2.533 1.793 -2.516 -0.929 -0.955 -0.614 0.016
H14 -1.951 1.723 -3.152 -1.952 1.754 -3.178 -1.673 0.001 -1.349 0.018
H15 1.404 1.799 1.226 1.407 1.759 1.230 -0.288 -0.325 -0.215 0.006
H16 -0.201 2.416 0.842 -0.212 2.381 0.868 0.361 -0.751 -0.139 0.009
H17 -2.133 0.969 1.140 -2.110 0.960 1.139 0.352 -0.260 -0.063 0.005
H18 -3.038 -1.265 1.565 -3.079 -1.258 1.584 -2.763 -0.213 0.427 0.060
H19 -1.155 -4.211 2.067 -1.120 -4.231 2.043 0.858 -0.531 0.262 0.017
H20 -2.656 -3.539 2.134 -2.631 -3.555 2.147 1.586 0.186 -1.023 0.012
H21 0.843 -2.998 1.257 0.807 -3.017 1.244 -0.957 0.921 0.032 0.008
H22 1.767 -0.807 0.798 1.769 -0.793 0.798 -0.222 -0.162 0.093 -0.001
H23 3.174 2.656 -2.676 3.145 2.683 -2.663 0.402 0.553 0.033 0.002
H24 1.717 1.808 -3.234 1.692 1.813 -3.212 0.266 0.145 0.404 0.001
H25 3.148 0.908 -2.748 3.161 0.930 -2.735 0.041 0.186 0.173 0.003

Sum of the work: 0.609 eV. Energy above the relaxed shape: 0.605 eV

C=C(CO/C=C/C#N)OC(C)=O

atom x y z x0 y0 z0 Fx Fy Fz work
C1 0.042 1.759 -0.668 0.071 2.003 -0.550 4.949 23.939 7.125 3.413
C2 -0.083 0.678 -0.935 -0.154 0.745 -0.887 -10.564 -14.258 1.092 -0.076
C3 -1.535 -0.061 -0.451 -1.382 -0.065 -0.596 18.892 -13.043 -16.371 2.658
O4 -2.222 0.541 0.125 -2.294 0.604 0.256 -17.795 15.296 18.880 2.359
C5 -2.061 0.587 1.643 -2.043 0.568 1.577 -4.083 1.948 -3.066 0.046
C6 -0.989 0.181 2.218 -0.964 0.050 2.184 2.303 -2.452 -0.245 0.194
C7 -0.847 -0.021 3.616 -0.889 0.098 3.606 -2.221 0.713 -12.371 0.151
N8 -0.627 0.019 4.665 -0.814 0.136 4.762 2.438 -0.012 12.721 0.388
O9 0.401 0.096 -1.863 0.761 0.064 -1.696 8.188 -8.965 -5.612 1.149
C10 1.442 -0.984 -1.118 1.508 -0.893 -1.081 1.389 1.319 0.443 0.114
C11 2.542 -1.456 -2.011 2.451 -1.531 -2.051 -10.303 -11.505 3.765 0.825
O12 1.505 -1.189 0.069 1.398 -1.159 0.085 -1.636 0.879 -1.996 0.085
H13 -0.569 2.380 -0.012 -0.662 2.548 0.023 -0.603 -0.854 0.199 -0.040
H14 0.956 2.489 -0.784 0.987 2.494 -0.843 -1.336 -1.740 -0.914 0.002
H15 -1.897 -0.429 -1.417 -1.921 -0.241 -1.526 -0.289 0.252 -0.522 0.056
H16 -1.070 -0.921 -0.093 -1.102 -1.029 -0.169 0.569 -2.395 1.548 0.061
H17 -2.966 1.039 2.119 -2.845 1.027 2.136 1.009 -0.545 -0.811 0.057
H18 -0.250 -0.277 1.545 -0.130 -0.382 1.650 0.113 0.288 0.601 0.023
H19 3.099 -0.943 -2.439 3.086 -0.769 -2.497 8.490 9.605 -6.404 0.966
H20 3.157 -2.221 -1.470 3.052 -2.268 -1.531 -0.937 0.567 -0.364 0.047
H21 1.960 -2.004 -2.948 1.886 -2.001 -2.852 1.428 0.966 2.303 0.059

Sum of the work: 12.536 eV. Energy above the relaxed shape: 11.221 eV

C(=C/c1ccco1)/Cc1cccs1

atom x y z x0 y0 z0 Fx Fy Fz work
C1 -1.196 1.111 -1.158 -1.191 1.163 -1.134 0.245 0.655 -0.065 0.017
C2 -1.908 0.064 -0.743 -1.977 0.195 -0.641 -2.089 -0.523 2.367 0.159
C3 -1.611 -1.372 -0.235 -1.568 -1.151 -0.299 1.612 12.137 -4.506 1.520
C4 -0.405 -1.828 0.041 -0.388 -1.756 0.029 4.070 7.429 -0.806 0.307
C5 -0.678 -3.036 0.249 -0.691 -3.130 0.274 0.812 -11.082 4.180 0.568
C6 -1.992 -3.267 0.250 -2.027 -3.260 0.086 -4.706 -2.988 -2.276 0.259
O7 -2.625 -2.076 -0.300 -2.581 -2.071 -0.257 -1.124 -5.295 2.273 0.011
C8 0.254 0.968 -1.455 0.260 1.015 -1.476 1.083 1.427 -1.538 0.053
C9 1.175 1.397 -0.304 1.173 1.386 -0.337 -4.446 -1.393 -0.449 0.020
C10 0.788 1.534 0.977 0.861 1.603 0.976 3.144 2.144 2.105 0.188
C11 2.069 1.986 1.726 1.999 1.903 1.777 -2.693 -1.695 1.748 0.209
C12 3.276 1.930 1.121 3.158 1.907 1.058 -16.183 -1.392 -6.963 1.190
S13 2.721 1.654 -0.555 2.869 1.548 -0.593 6.093 0.187 -1.616 0.472
H14 -1.682 2.134 -1.236 -1.637 2.133 -1.308 0.642 -1.517 0.027 0.014
H15 -2.940 0.341 -0.426 -3.026 0.406 -0.479 0.503 -0.372 -0.615 -0.017
H16 0.568 -1.298 0.155 0.567 -1.272 0.129 -1.317 -0.376 -0.299 0.000
H17 0.007 -3.787 0.689 -0.009 -3.910 0.560 -0.466 0.291 -0.683 0.030
H18 -2.673 -4.168 0.073 -2.704 -4.092 0.155 1.462 1.358 0.766 0.060
H19 0.443 -0.015 -1.871 0.460 -0.016 -1.778 0.228 -0.574 0.720 0.036
H20 0.547 1.560 -2.363 0.489 1.648 -2.335 -0.406 0.072 0.795 0.026
H21 -0.223 1.591 1.366 -0.150 1.541 1.351 0.303 -0.299 0.022 0.018
H22 2.004 2.055 2.797 1.957 2.107 2.836 -0.056 0.338 0.376 0.017
H23 4.090 2.008 1.414 4.158 2.103 1.403 13.289 1.470 4.440 0.497

Sum of the work: 5.652 eV. Energy above the relaxed shape: 5.254 eV